**Calculated effects of one substituent (gas phase, 298.15 K, machine-learned potential, ±2 kJ/mol)**

**Deprotonation enthalpy**

substituent	molecule	product	deprotonation enthalpy (kJ/mol)
methoxycarbonyl	CCCNC(=O)NCC(=O)OC	CCCNC(=O)N[CH-]C(=O)OC	1491.0
nitro	CCCNC(=O)NC[N+](=O)[O-]	CCCNC(=O)N[CH-][N+](=O)[O-]	1436.2
acetyl	CCCNC(=O)NCC(C)=O	CCCNC(=O)N[CH-]C(C)=O	1456.3
cyano	CCCNC(=O)NCC#N	CCCNC(=O)N[CH-]C#N	1538.0
carbamoyl	CCCNC(=O)NCC(N)=O	CCCNC(=O)N[CH-]C(N)=O	1507.6
formyl	CCCNC(=O)NCC=O	CCCNC(=O)N[CH-]C=O	1445.0
methylsulfonyl	CCCNC(=O)NCS(C)(=O)=O	CCCNC(=O)N[CH-]S(C)(=O)=O	1522.5
carboxy	CCCNC(=O)NCC(=O)O	CCCNC(=O)N[CH-]C(=O)O	1477.6

**Proton affinity**

substituent	molecule	product	proton affinity (kJ/mol)
isopropyl	CCCOC(=O)C(N)C(C)C	CCCOC(=O)C([NH3+])C(C)C	937.0
methoxy	CCCOC(=O)C(N)OC	CCCOC(=O)C([NH3+])OC	909.7
carboxy	CCCOC(=O)C(N)C(=O)O	CCCOC(=O)C([NH3+])C(=O)O	908.8
vinyl	C=CC(N)C(=O)OCCC	C=CC([NH3+])C(=O)OCCC	923.0
trifluoromethyl	CCCOC(=O)C(N)C(F)(F)F	CCCOC(=O)C([NH3+])C(F)(F)F	871.6
phenyl	CCCOC(=O)C(N)c1ccccc1	CCCOC(=O)C([NH3+])c1ccccc1	936.4
tert-butyl	CCCOC(=O)C(N)C(C)(C)C	CCCOC(=O)C([NH3+])C(C)(C)C	936.6
carbamoyl	CCCOC(=O)C(N)C(N)=O	CCCOC(=O)C([NH3+])C(N)=O	937.2
methoxycarbonyl	CCCOC(=O)C(N)C(=O)OC	CCCOC(=O)C([NH3+])C(=O)OC	928.3
chloro	CCCOC(=O)C(N)Cl	CCCOC(=O)C([NH3+])Cl	863.8
methyl	CCCOC(=O)C(C)N	CCCOC(=O)C(C)[NH3+]	924.8
methylthio	CCCOC(=O)C(N)SC	CCCOC(=O)C([NH3+])SC	910.4

substituent	molecule	product	proton affinity (kJ/mol)
aminomethyl	N#CC1CCN(CN)C1	N#CC1CC[NH+](CN)C1	942.5
cyclopropyl	N#CC1CCN(C2CC2)C1	N#CC1CC[NH+](C2CC2)C1	925.8
benzyl	N#CC1CCN(Cc2ccccc2)C1	N#CC1CC[NH+](Cc2ccccc2)C1	941.6
acetamido	CC(=O)NN1CCC(C#N)C1	CC(=O)N[NH+]1CCC(C#N)C1	907.5
hydroxymethyl	N#CC1CCN(CO)C1	N#CC1CC[NH+](CO)C1	916.3
ethynyl	C#CN1CCC(C#N)C1	C#C[NH+]1CCC(C#N)C1	849.1
chloro	N#CC1CCN(Cl)C1	N#CC1CC[NH+](Cl)C1	847.5
tert-butyl	CC(C)(C)N1CCC(C#N)C1	CC(C)(C)[NH+]1CCC(C#N)C1	954.6
cyano	N#CC1CCN(C#N)C1	N#CC1CC[NH+](C#N)C1	775.2
hydroxy	N#CC1CCN(O)C1	N#CC1CC[NH+](O)C1	870.0
H	N#CC1CCNC1	N#CC1CC[NH2+]C1	906.4
vinyl	C=CN1CCC(C#N)C1	C=C[NH+]1CCC(C#N)C1	895.1